Geometry (computed, isolated molecules, Å, at the energy minimum):

19
C8H8O3
H 2.1791 -1.0273 0.4011
C 1.1535 -0.8596 0.7585
H 2.5533 -0.3997 -4.1099
C 0.4301 0.0204 -1.4619
C 1.6824 -0.1171 -3.5382
H 0.8729 0.3715 -4.0635
O -0.1605 1.6114 2.1744
C -2.1081 0.3542 2.8180
H -2.0675 0.9156 3.7458
C -1.0221 0.8082 1.8995
O 0.8067 -1.2653 1.8490
C 1.5996 -0.3622 -2.2233
O -2.0913 0.4014 -0.1778
H -3.0740 0.4734 2.3306
C 0.2222 -0.1626 -0.1399
C -1.0631 0.2997 0.4572
H 2.4201 -0.8555 -1.7215
H -1.9641 -0.7081 3.0188
H -0.3693 0.5016 -2.0169

Structure: C=C/C=C(\C=O)C(=O)C(C)=O

19
C7H9FO2
C 0.3414 0.2665 -0.9953
H 2.6246 -0.5394 0.2843
C -0.7035 -0.2694 1.2728
H -2.7528 1.8757 2.4144
O -2.4419 0.9750 2.2589
H -0.9580 -0.2504 -2.7306
C 1.7083 -0.5621 0.8523
C 0.5122 -0.2051 0.4011
C 1.1842 -0.2708 -2.1145
F 1.8918 -1.0005 2.1127
H -0.4837 -0.7380 2.2310
C -0.2641 -0.6638 -2.0153
H -0.4756 -1.6743 -1.6968
H 1.9152 -1.0301 -1.8838
O -0.8389 2.1490 1.2261
H -1.4828 -0.8694 0.7981
H 1.4724 0.4156 -2.8952
H 0.0461 1.3039 -1.0769
C -1.2951 1.0877 1.5569

Structure: O=C(O)C/C(=C\F)C1CC1

44
C19H22N2O
H 4.8128 0.0756 2.7715
C 4.0509 -0.2380 2.0695
C 4.3872 -0.5507 0.7579
C 2.0714 -1.0083 0.3609
H -1.8614 -3.6102 0.7514
N -2.8857 1.3552 -0.7998
C 1.8454 -0.6876 1.6974
C -0.6334 2.4061 -0.8382
H 5.4149 -0.4926 0.4297
H -1.0152 -2.7748 -1.4284
H 2.2754 2.5718 -2.5837
C 2.1316 2.5397 -0.4413
C -1.9053 -0.8160 -1.2579
C 0.2356 2.4733 -1.9281
H -0.7703 2.4064 1.3050
H -3.5975 -2.2521 1.9562
C 3.3774 -0.9425 -0.1087
C -2.3373 0.1604 -0.1672
H 0.6983 -0.4326 -1.1423
N 2.8053 -0.3050 2.5449
H -1.1955 -0.3329 -1.9308
C -2.3222 -2.7377 0.2882
C -2.1013 2.3172 -1.0875
C 1.2709 2.5007 0.6510
H -2.7745 -1.0923 -1.8600
H 1.6701 2.5056 1.6556
C 1.6119 2.5307 -1.7312
H -0.1683 2.4720 -2.9326
C -2.8309 -1.7669 1.3513
H -4.2643 -0.7153 0.1121
H -2.5453 3.1603 -1.6153
C -1.3120 -2.0768 -0.6354
C -0.1034 2.4346 0.4534
H 3.5996 -1.1910 -1.1389
H -3.7024 0.2123 1.4940
O -0.1680 -1.7856 0.1643
H -3.1588 -3.0888 -0.3216
H 3.2005 2.5766 -0.2851
C 0.9436 -1.3367 -0.5725
H -1.4588 0.3864 0.4408
H 1.2606 -2.1046 -1.2902
H -2.0082 -1.5131 2.0229
C -3.3854 -0.4914 0.7229
H 0.8416 -0.7412 2.0957

Structure: C(=N/[C@H]1CCC[C@H](OCc2cccnc2)C1)/c1ccccc1

44
C19H22N2O
O -1.6811 2.7025 0.3416
H 0.5224 -3.1205 2.5228
C 2.8782 -2.8592 -1.6586
C 2.6085 2.5886 1.0049
C 1.5850 -3.8399 0.1194
C 1.3138 3.0660 0.8859
H -3.8214 1.2944 0.7884
H 2.7726 -4.9681 -1.2630
H -3.3608 -1.1787 1.5978
C 1.1297 -2.5772 0.5059
H -3.1083 -0.7045 -1.4147
H 1.2795 -0.4645 0.1205
C -1.8397 1.3211 0.0155
H -3.0140 -2.4012 0.3834
N 2.5821 1.8224 -1.2710
C -3.3181 1.0167 -0.1414
C 1.3323 2.2908 -1.3652
H -0.8587 4.4374 -0.2255
H 3.5517 -2.9680 -2.4969
C -1.2189 0.4496 1.0955
H 1.2556 -4.7132 0.6683
C 2.4574 -1.5934 -1.2636
H 0.8117 3.5342 1.7222
H 4.2060 1.5869 -0.0355
H -1.7050 0.6651 2.0502
C 1.5848 -1.4543 -0.1896
C -3.5355 -0.4651 -0.4362
H 3.1580 2.6821 1.9302
H -3.7339 1.6388 -0.9351
H -1.3353 1.1186 -0.9384
N -0.8541 -1.8354 1.8415
C -1.4015 -1.0290 0.7636
C 2.4413 -3.9833 -0.9650
C 0.6490 2.9192 -0.3300
C 3.1976 1.9756 -0.0985
H -1.0690 3.2825 -1.5485
C -0.7725 3.3863 -0.4986
H 2.8040 -0.7078 -1.7789
H 0.8464 2.1532 -2.3251
C -2.8874 -1.3454 0.6271
H -0.1615 0.6902 1.2098
H -4.6025 -0.6795 -0.5009
H -0.9133 -1.2396 -0.1961
C 0.2247 -2.4945 1.6818

Structure: C(=N/[C@H]1CCC[C@@H](OCc2cccnc2)C1)/c1ccccc1

44
C19H22N2O
C -2.1278 0.7668 1.2017
H 3.7180 1.9400 3.2971
C -3.8782 -3.7240 -4.2167
H 0.7069 -0.9673 0.2851
H 3.7219 0.4395 -0.7062
C 0.7362 0.5769 1.8091
H -0.7834 0.8564 -0.4706
H -4.3919 -4.7348 -2.3925
C 3.9620 2.0439 2.2482
C 4.8484 3.2709 0.3998
H 2.7645 -0.8909 0.9822
H -0.3381 -1.2717 1.6711
O 1.8000 0.0288 2.5811
C 2.9727 -0.2388 1.8357
C -0.2216 1.2437 2.7757
H -0.5549 0.4933 3.4973
N -1.8459 -0.9649 -0.4781
C 0.0249 -0.4949 0.9943
H -3.2206 -2.5049 -5.8564
H -3.2375 -3.0788 -0.9416
C 4.5726 3.1883 1.7622
H 4.8337 4.0059 2.4184
H -2.5455 -0.0058 1.8521
H -1.4544 -0.0284 -2.2791
C -3.2429 -2.9685 -2.0164
H -2.0805 -0.8590 -4.4030
C -3.2273 -2.6358 -4.7838
H 5.3236 4.1528 -0.0101
C -2.5860 -1.7111 -3.9661
H 1.1402 1.3401 1.1304
C -3.8837 -3.8880 -2.8317
H 0.3119 2.0161 3.3304
C 3.6477 1.0194 1.3582
C -1.4191 1.8290 2.0343
H -4.3804 -4.4436 -4.8478
C -2.5887 -1.8702 -2.5813
H -2.9575 1.2011 0.6419
H 3.6265 -0.7831 2.5161
C 3.9624 1.2106 0.0175
C -1.1591 0.0966 0.2335
H -1.0784 2.6363 1.3792
N 4.5534 2.3059 -0.4713
C -1.9083 -0.8726 -1.7441
H -2.1158 2.2750 2.7442

Structure: C(=N\[C@H]1CCC[C@@H](OCc2cccnc2)C1)/c1ccccc1

27
C9H16N2
H 2.8890 -0.0880 0.7274
H 0.5906 -0.1186 -3.4358
H -0.4066 0.4737 2.5644
H 1.4387 1.9062 1.8274
N -1.0069 0.9482 1.8977
N 1.5357 -0.3533 -1.5616
C -0.3844 -0.1254 -0.2082
H 0.9987 -1.8262 -0.1191
H -2.8414 0.5977 0.9787
C 0.3994 -0.5549 -2.4569
H -0.6976 2.0225 0.1455
H -0.8975 -1.7371 1.1544
H 2.3393 -0.9053 -1.8305
H -2.5358 -0.4284 2.3810
C -0.2495 1.1705 0.6605
C 1.2435 1.3646 0.9021
H -0.6803 1.2142 -1.8954
C -2.0742 0.0267 1.5067
H -2.1089 -1.4888 -0.1011
H 1.6748 1.9303 0.0777
C -0.7186 0.1438 -1.6900
C 1.8112 -0.0567 0.8855
H 1.6031 -0.5690 1.8284
C 1.0398 -0.7349 -0.2401
C -1.4100 -0.9758 0.5601
H -1.7083 -0.2175 -1.9671
H 0.1561 -1.6186 -2.5916

Structure: C1CC23CCN[C@H]2CC[C@@H]3N1